**Calculated electron affinities of radicals (gas phase, 298.15 K, ±0.6 kcal/mol)**

radical: anion | electron affinity (kcal/mol)
CC(=O)NCOC(=O)N[CH]C(N)=O: CC(=O)NCOC(=O)N[CH-]C(N)=O | 39.3
[CH2]C(=O)Oc1ccc(S)cn1: [CH2-]C(=O)Oc1ccc(S)cn1 | 57.1
[CH2]C(=O)NCOC(=O)NCC(N)=O: [CH2-]C(=O)NCOC(=O)NCC(N)=O | 59.8
C#CCNC(=O)[N]c1ccc(F)cc1: C#CCNC(=O)[N-]c1ccc(F)cc1 | 63.1
CC(=O)Oc1ccc([S])cn1: CC(=O)Oc1ccc([S-])cn1 | 64.4
COCN(C)C(=O)[CH]C#N: COCN(C)C(=O)[CH-]C#N | 65.1
C#CC[N]C(=O)Nc1ccc(F)cc1: C#CC[N-]C(=O)Nc1ccc(F)cc1 | 70.5
CC(=O)NCOC(=O)[N]CC(N)=O: CC(=O)NCOC(=O)[N-]CC(N)=O | 82.3
CC(=O)[N]COC(=O)NCC(N)=O: CC(=O)[N-]COC(=O)NCC(N)=O | 83.6
CC(=O)NCOC(=O)NCC([NH])=O: CC(=O)NCOC(=O)NCC([NH-])=O | 84.4
[C]#CCNC(=O)Nc1ccc(F)cc1: [C-]#CCNC(=O)Nc1ccc(F)cc1 | 89.9